## Calculated geometry (gas phase, Å, at the energy minimum)

### O=C(Oc1ccco1)[C@@H]1CCO[C@@H]2CCO[C@H]21, C12H14O5

Rotational constants (GHz): 1.167, 0.229, 0.209

31
C12H14O5
H 1.1828 0.2711 0.7704
H 0.5507 -6.0173 1.9130
H 0.9084 2.6703 2.0183
O -0.0686 3.3669 0.3427
O 0.5683 -3.9877 1.4972
H 2.2053 1.8379 -3.0742
C 1.1697 1.8841 -2.7468
C -0.1018 2.6833 1.5912
H -0.1014 3.5995 -2.2488
O -1.5616 -1.0799 -0.3122
H -1.6791 1.2817 1.1722
C -0.2579 -3.1680 0.8214
H 1.7285 2.4796 -0.1064
H -0.8967 1.3730 -1.1556
C 0.7296 2.6241 -0.5427
C -0.5160 -0.9047 0.2450
H -0.5791 0.7803 2.4571
H -2.1230 -3.3941 -0.2687
C 0.1426 1.2558 -0.8196
C -0.6317 1.2561 1.4769
O 0.9561 0.7658 -1.8603
C -1.1412 -5.1881 0.7112
C 0.0083 -5.2340 1.4196
C 0.8537 3.1705 -1.9493
H -0.7436 3.2705 2.2432
H 0.5202 1.7825 -3.6165
C -1.3285 -3.8212 0.3084
C 0.1558 0.4278 0.4398
H 1.6265 3.9268 -2.0543
H -1.7873 -6.0188 0.4920
O 0.2109 -1.8938 0.8359

### O=C(Oc1ccco1)c1c(O)ccc2c1N[C@@H](F)C2, C13H10FNO4

Rotational constants (GHz): 0.593, 0.272, 0.192

29
C13H10FNO4
C -1.9325 -1.9995 1.2793
C 3.2171 -0.0503 -2.2061
C 3.3885 -2.2723 -2.4482
C -2.6274 1.6075 1.8375
H 3.3823 1.0062 -2.2591
C -1.1619 0.0829 0.6896
C -3.0001 -0.9904 1.6893
C 3.9863 -1.1122 -2.7963
C 2.2157 -0.6846 -1.5522
N -1.0813 -1.2711 0.4010
H 0.7998 3.2171 -0.1880
H -2.0507 3.6896 1.7386
O 2.2859 -2.0232 -1.6747
O 0.0501 3.5230 0.3528
O 1.6103 1.8528 -0.9044
O 1.1365 -0.3429 -0.8014
F -1.2237 -2.4048 2.4189
H -3.5099 1.7934 2.4350
H -2.3013 -2.9143 0.8251
H -0.2204 -1.6790 0.0837
H -3.3059 -1.1640 2.7180
H 4.8700 -1.0081 -3.3994
C -2.3008 0.3213 1.4590
H 3.5920 -3.3069 -2.6447
C -0.3225 1.1347 0.2820
H -3.8727 -1.0918 1.0416
C -0.6851 2.4500 0.6856
C 0.8826 0.9623 -0.5155
C -1.8213 2.6745 1.4531

### O=C(Oc1ccn[nH]1)N1CNC[C@@H]2CCCC[C@@H]21, C12H18N4O2

Rotational constants (GHz): 1.116, 0.208, 0.187

36
C12H18N4O2
H 1.7823 2.3344 2.1516
H 0.2837 0.2939 1.6357
O 0.9518 -1.8235 0.9962
C 0.3326 3.6293 1.2355
H -1.1321 2.6399 -1.0729
C -0.9021 0.0208 -1.5145
C 0.2765 -4.6936 -1.8649
C 0.4792 -3.7206 -0.9165
N -2.0830 0.8194 -1.3264
C 1.5490 2.7154 1.1530
H -0.2603 -4.5974 -2.7898
H -0.7054 2.5157 2.7397
H 2.4245 3.2682 0.8114
N -0.2521 -0.3422 -0.2466
N 1.2043 -4.2575 0.0829
C 0.9407 -5.8129 -1.3275
C 0.3008 -1.5440 0.0103
H -2.8006 0.2578 -0.8840
H 1.0318 -6.7982 -1.7501
H 0.1411 4.0667 0.2522
C -0.8892 2.8508 1.7150
H 1.5067 -3.7765 0.9102
H 2.1260 0.8619 0.1840
C -1.8050 1.9938 -0.5046
N 1.5014 -5.5523 -0.1529
H -1.1488 -0.8885 -2.0466
H 1.1226 1.9212 -0.7959
H -1.9468 1.0185 1.3697
C -1.2006 1.6288 0.8499
C 0.0476 0.7556 0.6775
H -0.1993 0.6006 -2.1172
H 0.5263 4.4606 1.9141
C 1.2745 1.5431 0.2183
O 0.0220 -2.4363 -0.9872
H -1.7677 3.4987 1.7505
H -2.7325 2.5482 -0.3601

### O=C(Oc1ccn[nH]1)N1CNC[C@@H]2CCCC[C@H]21, C12H18N4O2

Rotational constants (GHz): 0.940, 0.234, 0.204

36
C12H18N4O2
H -0.8179 2.7040 0.0356
C 0.0955 2.1184 0.1395
H -0.8779 2.0926 -2.3874
H 0.7262 2.5764 0.8890
N 3.7079 -1.3570 3.6862
C -2.3549 -1.6830 -2.3282
O 0.5416 -1.2184 1.3454
H 0.5505 1.3245 -3.0601
H -3.7815 -0.6847 -1.0640
N 0.7665 2.0939 -1.1353
C -3.0235 -1.4691 -0.9742
C 3.5769 0.8491 3.1550
C -1.2860 0.1967 -0.3617
H 1.6661 1.6398 -1.0380
H -3.0921 -1.9726 -3.0780
H 5.1943 -0.0849 4.3903
N 2.6124 -1.1171 2.9359
C 2.5105 0.1833 2.6006
C -0.0422 1.4256 -2.1510
H 0.1896 -0.6631 -1.6407
H 1.9933 -1.8496 2.6415
C -1.6288 -0.4191 -2.7732
N -0.3206 0.7782 0.5908
H -2.0631 0.9669 -0.4497
O 1.5160 0.7595 1.8650
H -1.1231 -0.5764 -3.7283
H -3.5407 -2.3751 -0.6582
H -2.4520 -0.9244 1.0511
C -0.6217 0.0689 -1.7357
C 4.2858 -0.1696 3.8199
H -1.6399 -2.5064 -2.2476
H -2.3677 0.3733 -2.9368
C -1.9874 -1.0808 0.0764
H 3.7930 1.8988 3.0870
H -1.2679 -1.8869 0.1867
C 0.5628 -0.0117 1.2524